## Computed acidities of SCC=C=Cc1ccncc1 (gas phase, 298.15 K, from a machine-learned potential, ±0.02 eV)

{"ion_formed": "[S-]CC=C=Cc1ccncc1", "atom": "S", "deprotonation_enthalpy_ev": 14.839}